Conformers, calculated (isolated molecules, atoms numbered as in the SMILES, hydrogens last, ±0.4 kJ/mol)

CO[C@@H]1C[C@H](C(C)(C)C)OC1=O:

conformer,shape,energy above the lowest (kJ/mol)
1,C1-O2-C3-C4 -167°; C4-C5-C6-C7 178°,0.0
2,C1-O2-C3-C4 -171°; C4-C5-C6-C7 -57°,5.2
3,C1-O2-C3-C4 64°; C4-C5-C6-C7 179°,7.2
4,C1-O2-C3-C4 -74°; C4-C5-C6-C7 59°,8.4

CO[C@@H]1C[C@@H](C(C)C)OC1=O:

conformer,shape,energy above the lowest (kJ/mol)
1,C1-O2-C3-C4 -178°; C4-C5-C6-C7 175°,0.0
2,C1-O2-C3-C4 -178°; C4-C5-C6-C7 -65°,3.1
3,C1-O2-C3-C4 -168°; C4-C5-C6-C7 179°,5.8
4,C1-O2-C3-C4 -167°; C4-C5-C6-C7 168°,6.0
5,C1-O2-C3-C4 -167°; C4-C5-C6-C7 -73°,6.1

CO[C@@H]1C[C@H](C(C)C)OC1=O:

conformer,shape,energy above the lowest (kJ/mol)
1,C1-O2-C3-C4 -168°; C4-C5-C6-C7 60°,0.0
2,C1-O2-C3-C4 -168°; C4-C5-C6-C7 -61°,2.8
3,C1-O2-C3-C4 -174°; C4-C5-C6-C7 69°,2.9
4,C1-O2-C3-C4 -167°; C4-C5-C6-C7 -62°,3.5
5,C1-O2-C3-C4 -171°; C4-C5-C6-C7 -61°,6.9

CO[C@@H]1C[C@H](C)C(=O)O1:

conformer,shape,energy above the lowest (kJ/mol)
1,C1-O2-C3-C4 -179°,0.0
2,C1-O2-C3-C4 -177°,3.0
3,C1-O2-C3-C4 58°,13.6
4,C1-O2-C3-C4 -86°,15.9
5,C1-O2-C3-C4 -79°,20.4

CO[C@@H]1C[C@@H](C2CC2)OC1=O:

conformer,shape,energy above the lowest (kJ/mol)
1,C1-O2-C3-C4 -177°; C4-C5-C6-C7 -90°,0.0
2,C1-O2-C3-C4 -167°; C4-C5-C6-C7 154°,3.6
3,C1-O2-C3-C4 -167°; C4-C5-C6-C7 -94°,4.2
4,C1-O2-C3-C4 -178°; C4-C5-C6-C7 41°,5.0
5,C1-O2-C3-C4 -167°; C4-C5-C6-C7 -50°,7.8

CO[C@@H]1C[C@H](C2CC2)OC1=O:

conformer,shape,energy above the lowest (kJ/mol)
1,C1-O2-C3-C4 -168°; C4-C5-C6-C7 90°,0.0
2,C1-O2-C3-C4 -167°; C4-C5-C6-C7 -151°,1.2
3,C1-O2-C3-C4 -167°; C4-C5-C6-C7 -44°,3.9
4,C1-O2-C3-C4 64°; C4-C5-C6-C7 91°,7.4
5,C1-O2-C3-C4 -75°; C4-C5-C6-C7 91°,8.4